# Electron affinities of radicals, calculated (isolated molecules, 298.15 K, ±2 kJ/mol)

radical: anion | electron affinity (kJ/mol)
- C=CC1=N[N]C(N(C)C)=C1: C=Cc1cc(N(C)C)[n-]n1 | 215.4
- CCC1=NC(C#N)=C[N]1: CCc1nc(C#N)c[n-]1 | 327.9
- [CH2]C(=O)Nc1cncc(C)c1: [CH2-]C(=O)Nc1cncc(C)c1 | 200.4
- CC(=O)[N]c1cncc(C)c1: CC(=O)[N-]c1cncc(C)c1 | 278.0
- CC(=O)[N]C(c1nnns1)[Si](C)(C)C: CC(=O)[N-]C(c1nnns1)[Si](C)(C)C | 325.2
- N#C[CH]C=Cc1cccc(C#N)c1: N#C[CH-]C=Cc1cccc(C#N)c1 | 235.4
- [CH2]C(=O)NCOC(=O)C(N)CN: [CH2-]C(=O)NCOC(=O)C(N)CN | 196.1
- CC(=O)[N]COC(=O)C(N)CN: CC(=O)[N-]COC(=O)C(N)CN | 323.0
- CC(=O)NCOC(=O)[C](N)CN: CC(=O)NCOC(=O)[C-](N)CN | 135.3
- CC(=O)NCOC(=O)C([NH])CN: CC(=O)NCOC(=O)C([NH-])CN | 137.2
- [NH]Cc1ccc2nc(S)[nH]c2c1: [NH-]Cc1ccc2nc(S)[nH]c2c1 | 112.8
- NCc1ccc2nc([S])[nH]c2c1: NCc1ccc2nc([S-])[nH]c2c1 | 277.0
- NCc1ccc2c(c1)[N]C(S)=N2: NCc1ccc2nc(S)[n-]c2c1 | 306.9
- CC(C)(C)c1cccc([NH])n1: CC(C)(C)c1cccc([NH-])n1 | 197.1
- [NH]NCSc1c[nH]c(N=Cc2ccon2)n1: [NH-]NCSc1c[nH]c(N=Cc2ccon2)n1 | 109.9
- NNCSC1=C[N]C(N=Cc2ccon2)=N1: NNCSc1c[n-]c(N=Cc2ccon2)n1 | 289.7